**Isomers (calculated, isolated molecules, 298.15 K)**

C6H6FN (±1.5 kJ/mol)

| isomer | ΔH relative to the lowest isomer listed (kJ/mol) |
| --- | --- |
| FCc1ccncc1 | 0 |
| C#CC/N=C/C=C/F | 270 |

C11H21N3O3 (±1.1 kJ/mol)

| isomer | ΔH relative to the lowest isomer listed (kJ/mol) |
| --- | --- |
| C1CCN[C@H](N[C@H]2O[C@@H]3COCN[C@H]3O2)CC1 | 27 |
| C1CCN[C@H](N[C@@H]2O[C@H]3COCN[C@@H]3O2)CC1 | 27 |
| C1CCN[C@H](N[C@H]2O[C@@H]3COCN[C@@H]3O2)CC1 | 0 |
| C1CCN[C@H](N[C@H]2O[C@H]3COCN[C@@H]3O2)CC1 | 20 |

C11H12F3NO3 (±1.2 kJ/mol)

| isomer | ΔH relative to the lowest isomer listed (kJ/mol) |
| --- | --- |
| COC(=O)[C@H]1CC[C@@H]1Oc1ccn(C(F)(F)F)c1 | 0 |
| COC(=O)[C@H]1CC[C@H]1Oc1ccn(C(F)(F)F)c1 | 9 |

C14H17NO3 (±1.2 kJ/mol)

| isomer | ΔH relative to the lowest isomer listed (kJ/mol) |
| --- | --- |
| NC(=O)[C@H]1CC[C@]2(Oc3ccccc3)OCC[C@@H]12 | 48 |
| NC(=O)[C@H]1CC[C@@]2(Oc3ccccc3)OCC[C@H]12 | 42 |
| NC(=O)[C@H]1CC[C@]2(Oc3ccccc3)OCC[C@H]12 | 2 |
| NC(=O)[C@H]1CC[C@@]2(Oc3ccccc3)OCC[C@@H]12 | 0 |

C19H24N2 (±4 kJ/mol)

| isomer | ΔH relative to the lowest isomer listed (kJ/mol) |
| --- | --- |
| C(=C/[C@H]1CCC[C@H]2CCCC[C@@H]21)/c1ccc2cn[nH]c2c1 | 59 |
| CC(C)(C)[C@H]1CCc2ccc(Cc3ccccn3)cc2N1 | 0 |

C8H13Br (±0.8 kJ/mol)

| isomer | ΔH relative to the lowest isomer listed (kJ/mol) |
| --- | --- |
| Br[C@H]1CCC[C@@H]1C1CC1 | 3 |
| Br[C@H]1CCC[C@H]1C1CC1 | 0 |